Bond strengths of CC(C)c1cc2cccc([N+](=O)[O-])c2[nH]1 (computed, gas phase, 298.15 K, from a machine-learned potential, ±0.6 kcal/mol)

bond: radicals formed, bond dissociation enthalpy (kcal/mol)
- C-H: CC(C)c1[c]c2cccc([N+](=O)[O-])c2[nH]1 + [H] (hydrogen atom), 120.3
- C-H: CC(C)c1cc2cc[c]c([N+](=O)[O-])c2[nH]1 + [H] (hydrogen atom), 115.7
- C-H: CC(C)c1cc2c[c]cc([N+](=O)[O-])c2[nH]1 + [H] (hydrogen atom), 113.7
- C-H: CC(C)c1cc2[c]ccc([N+](=O)[O-])c2[nH]1 + [H] (hydrogen atom), 113.3
- C-C: C[CH]C (isopropyl radical) + O=[N+]([O-])c1cccc2c[c][nH]c12, 110.0
- C-H: [CH2]C(C)c1cc2cccc([N+](=O)[O-])c2[nH]1 + [H] (hydrogen atom), 101.9
- N-H: CC(C)C1=Cc2cccc([N+](=O)[O-])c2[N]1 + [H] (hydrogen atom), 101.4
- C-H: C[C](C)c1cc2cccc([N+](=O)[O-])c2[nH]1 + [H] (hydrogen atom), 83.0
- C-N: CC(C)c1cc2ccc[c]c2[nH]1 + O=[N+][O-], 78.4
- C-C: [CH3] (methyl radical) + C[CH]c1cc2cccc([N+](=O)[O-])c2[nH]1, 74.2